Relaxed molecules, computed positions (Å). Atoms in the order of the SMILES, hydrogens last

## C=CC[C@@H](O)[C@H](O)C1CCC1

C1: at (2.005, -2.996, 2.131)
C2: at (1.874, -1.731, 1.732)
C3: at (0.577, -1.101, 1.332)
C4: at (0.493, -0.962, -0.185)
O5: at (0.549, -2.242, -0.807)
C6: at (-0.807, -0.338, -0.669)
O7: at (-0.844, -0.377, -2.086)
C8: at (-0.959, 1.102, -0.234)
C9: at (0.064, 2.149, -0.736)
C10: at (-1.103, 3.152, -0.867)
C11: at (-2.076, 1.953, -0.880)
H12: at (2.972, -3.411, 2.379)
H13: at (1.143, -3.641, 2.237)
H14: at (2.761, -1.112, 1.638)
H15: at (0.488, -0.114, 1.788)
H16: at (-0.261, -1.715, 1.671)
H17: at (1.325, -0.344, -0.547)
H18: at (1.292, -2.724, -0.431)
H19: at (-1.636, -0.933, -0.263)
H20: at (-0.536, -1.252, -2.339)
H21: at (-1.047, 1.147, 0.852)
H22: at (0.447, 1.860, -1.714)
H23: at (0.893, 2.409, -0.079)
H24: at (-1.218, 3.747, 0.039)
H25: at (-1.105, 3.814, -1.730)
H26: at (-3.016, 2.048, -0.339)
H27: at (-2.269, 1.611, -1.894)

Double bond: C1=C2

Angles: C1–C2–C3 124°, C2–C3–C4 111°, C3–C4–O5 110°, C3–C4–C6 114°, O5–C4–C6 105°, C4–C6–O7 109°, C4–C6–C8 113°, O7–C6–C8 108°, C6–C8–C9 119°, C6–C8–C11 118°, C9–C8–C11 88°, C8–C9–C10 88°, C9–C10–C11 88°, C8–C11–C10 88°

## CC(=O)NCOOC(C)=O

C1: at (-2.133, -0.371, 1.182)
C2: at (-1.276, -0.626, -0.027)
O3: at (-1.362, 0.025, -1.050)
N4: at (-0.366, -1.646, 0.121)
C5: at (0.714, -1.821, -0.795)
O6: at (1.895, -1.111, -0.443)
O7: at (1.727, 0.247, -0.896)
C8: at (1.302, 1.075, 0.104)
C9: at (1.097, 2.438, -0.483)
O10: at (1.096, 0.739, 1.234)
H11: at (-2.368, -1.289, 1.718)
H12: at (-3.047, 0.123, 0.870)
H13: at (-1.579, 0.289, 1.849)
H14: at (-0.210, -1.969, 1.061)
H15: at (1.048, -2.856, -0.782)
H16: at (0.385, -1.523, -1.786)
H17: at (0.079, 2.473, -0.869)
H18: at (1.216, 3.180, 0.298)
H19: at (1.784, 2.625, -1.303)

Double bonds: C2=O3, C8=O10

Angles: C1–C2–O3 123°, C1–C2–N4 115°, O3–C2–N4 122°, C2–N4–C5 122°, N4–C5–O6 114°, C5–O6–O7 107°, O6–O7–C8 112°, O7–C8–C9 108°, O7–C8–O10 125°, C9–C8–O10 127°

## NCC(=O)/C=C\[C@@H](O)C(F)(F)F

N1: at (-0.312, 3.602, 0.937)
C2: at (0.019, 2.741, -0.171)
C3: at (-0.229, 1.258, 0.034)
O4: at (-0.704, 0.839, 1.078)
C5: at (0.132, 0.380, -1.100)
C6: at (0.272, -0.949, -1.020)
C7: at (0.049, -1.757, 0.237)
O8: at (-1.299, -1.816, 0.618)
C9: at (0.505, -3.188, 0.022)
F10: at (1.795, -3.200, -0.350)
F11: at (-0.192, -3.798, -0.938)
F12: at (0.398, -3.910, 1.131)
H13: at (0.253, 3.361, 1.741)
H14: at (-1.269, 3.443, 1.219)
H15: at (1.071, 2.869, -0.441)
H16: at (-0.548, 3.041, -1.057)
H17: at (0.322, 0.873, -2.045)
H18: at (0.556, -1.490, -1.913)
H19: at (0.672, -1.359, 1.043)
H20: at (-1.489, -0.939, 0.975)

Double bonds: C3=O4, C5=C6

Angles: N1–C2–C3 116°, C2–C3–O4 121°, C2–C3–C5 116°, O4–C3–C5 123°, C3–C5–C6 125°, C5–C6–C7 124°, C6–C7–O8 113°, C6–C7–C9 110°, O8–C7–C9 107°, C7–C9–F10 110°, C7–C9–F11 112°, C7–C9–F12 112°, F10–C9–F11 107°, F10–C9–F12 108°, F11–C9–F12 108°

## N[C@@H](Br)CCl

N1: at (-1.004, 0.953, 0.004)
C2: at (-0.204, -0.083, 0.512)
Br3: at (-1.088, -1.896, 0.497)
C4: at (1.117, -0.196, -0.213)
Cl5: at (0.901, -0.408, -1.966)
H6: at (-1.183, 0.839, -0.984)
H7: at (-1.877, 1.046, 0.500)
H8: at (-0.018, 0.058, 1.572)
H9: at (1.686, -1.044, 0.150)
H10: at (1.671, 0.728, -0.074)

Angles: N1–C2–Br3 114°, N1–C2–C4 112°, Br3–C2–C4 108°, C2–C4–Cl5 112°